**Conformers, calculated (gas phase, atoms numbered as in the SMILES, hydrogens last, ±0.4 kJ/mol)**

**C=C(C(=O)O)C1(O/C=N\O)CC1**

conformer: shape | energy above the lowest (kJ/mol)
1: C1-C2-C3-O4 -174°; C2-C3-O5-H15 -180°; C1-C2-C6-O7 -97°; C2-C6-O7-C8 -89°; C6-O7-C8-N9 -179° | 0.0
2: C1-C2-C3-O4 -166°; C2-C3-O5-H15 -179°; C1-C2-C6-O7 -115°; C2-C6-O7-C8 76°; C6-O7-C8-N9 178° | 3.7
3: C1-C2-C3-O4 -19°; C2-C3-O5-H15 -8°; C1-C2-C6-O7 -125°; C2-C6-O7-C8 73°; C6-O7-C8-N9 -160° | 4.6
4: C1-C2-C3-O4 -174°; C2-C3-O5-H15 -180°; C1-C2-C6-O7 -98°; C2-C6-O7-C8 -88°; C6-O7-C8-N9 179° | 5.0

**C=C(C(=O)O)[C@H]1CCC[C@]2(C)CNc3ccncc3[C@H]12**

1: C1-C2-C3-O4 163°; C2-C3-O5-H23 -179°; C1-C2-C6-C7 -33°; C2 on C6 equatorial; C11 on C10 equatorial; C12 on C10 axial; C19 on C20 equatorial | 0.0
2: C1-C2-C3-O4 172°; C2-C3-O5-H23 178°; C1-C2-C6-C7 120°; C2 on C6 equatorial; C11 on C10 equatorial; C12 on C10 axial; C19 on C20 equatorial | 0.3
3: C1-C2-C3-O4 -14°; C2-C3-O5-H23 -179°; C1-C2-C6-C7 122°; C2 on C6 equatorial; C11 on C10 equatorial; C12 on C10 axial; C19 on C20 equatorial | 7.9
4: C1-C2-C3-O4 175°; C2-C3-O5-H23 178°; C1-C2-C6-C7 118° | 19.2

**C=C(C(=O)O)[C@H]1CCC[C@]2(C)CNc3ccncc3[C@@H]12**

1: C1-C2-C3-O4 32°; C2-C3-O5-H23 178°; C1-C2-C6-C7 -129°; C2 on C6 axial; C11 on C10 axial; C12 on C10 equatorial; C19 on C20 equatorial | 0.0
2: C1-C2-C3-O4 -70°; C2-C3-O5-H23 175°; C1-C2-C6-C7 3°; C2 on C6 axial; C11 on C10 axial; C12 on C10 equatorial; C19 on C20 equatorial | 7.1
3: C1-C2-C3-O4 -167°; C2-C3-O5-H23 -178°; C1-C2-C6-C7 -113° | 10.2

**C=C(C(=O)O)[C@H]1CCC[C@@]2(C)CNc3ccncc3[C@@H]12**

1: C1-C2-C3-O4 165°; C2-C3-O5-H23 179°; C1-C2-C6-C7 -6°; C2 on C6 equatorial; C11 on C10 axial; C12 on C10 equatorial; C19 on C20 axial | 0.0
2: C1-C2-C3-O4 -39°; C2-C3-O5-H23 177°; C1-C2-C6-C7 -12°; C2 on C6 axial; C11 on C10 equatorial; C12 on C10 axial; C19 on C20 equatorial | 3.4
3: C1-C2-C3-O4 141°; C2-C3-O5-H23 178°; C1-C2-C6-C7 -19°; C2 on C6 axial; C11 on C10 equatorial; C12 on C10 axial; C19 on C20 equatorial | 5.1
4: C1-C2-C3-O4 -19°; C2-C3-O5-H23 -179°; C1-C2-C6-C7 -6°; C2 on C6 equatorial; C11 on C10 axial; C12 on C10 equatorial; C19 on C20 axial | 6.4

**C=C(C(=O)O)c1ncc2snnc2c1C(=O)NB(O)OCO**

1: C1-C2-C3-O4 160°; C2-C3-O5-H25 178°; C1-C2-C6-N7 -41°; C13-C14-C15-O16 154°; C14-C15-N17-B18 -178°; hydrogen bond N17-H···N12 2.07 Å; hydrogen bond O19-H···O16 1.85 Å | 0.0
2: C1-C2-C3-O4 -16°; C2-C3-O5-H25 -179°; C1-C2-C6-N7 -41°; C13-C14-C15-O16 152°; C14-C15-N17-B18 -178°; hydrogen bond N17-H···N12 2.11 Å; hydrogen bond O19-H···O16 1.89 Å | 9.7
3: C1-C2-C3-O4 -161°; C2-C3-O5-H25 -178°; C1-C2-C6-N7 36°; C13-C14-C15-O16 -125°; C14-C15-N17-B18 13°; hydrogen bond O19-H···O22 1.98 Å | 36.7
4: C1-C2-C3-O4 -16°; C2-C3-O5-H25 -179°; C1-C2-C6-N7 -46°; C13-C14-C15-O16 166°; C14-C15-N17-B18 -175°; hydrogen bond N17-H···N12 1.98 Å | 38.3
5: C1-C2-C3-O4 -174°; C2-C3-O5-H25 -176°; C1-C2-C6-N7 -127°; C13-C14-C15-O16 82°; C14-C15-N17-B18 -16° | 51.0

**C=C(C(=O)OC)[C@H]1CC[C@@H](S)NC1**

1: C1-C2-C3-O4 175°; C2-C3-O5-C6 179°; C1-C2-C7-C8 -17°; C9-C10-S11-H25 174°; C2 on C7 equatorial; S11 on C10 axial | 0.0
2: C1-C2-C3-O4 165°; C2-C3-O5-C6 178°; C1-C2-C7-C8 -6°; C9-C10-S11-H25 179°; C2 on C7 axial; S11 on C10 equatorial | 2.9
3: C1-C2-C3-O4 175°; C2-C3-O5-C6 179°; C1-C2-C7-C8 -17°; C9-C10-S11-H25 48°; C2 on C7 equatorial; S11 on C10 axial | 7.7
4: C1-C2-C3-O4 -7°; C2-C3-O5-C6 -180°; C1-C2-C7-C8 120°; C9-C10-S11-H25 178°; C2 on C7 equatorial; S11 on C10 axial | 8.9
5: C1-C2-C3-O4 165°; C2-C3-O5-C6 178°; C1-C2-C7-C8 -5°; C9-C10-S11-H25 43°; C2 on C7 axial; S11 on C10 equatorial | 9.4